Computed enthalpies of homolysis (isolated molecules, 298.15 K, from a machine-learned potential, ±0.02 eV)

C=CCC1CC1C=C:

bond: radicals formed, enthalpy of homolysis (eV)
C-H: [CH]=CC1CC1CC=C + [H], 4.890
C-H: [CH]=CCC1CC1C=C + [H], 4.868
C-C: C=CCC1[CH]C1 + [CH]=C, 4.824
C-H: C=CCC1[CH]C1C=C + [H], 4.752
C-H: C=[C]CC1CC1C=C + [H], 4.732
C-H: C=[C]C1CC1CC=C + [H], 4.673
C-H: C=CC[C]1CC1C=C + [H], 4.630
C-C: [CH]=C + [CH2]C1CC1C=C, 4.232
C-H: C=CCC1C[C]1C=C + [H], 4.178
C-C: [CH2]C=C + C=CC1[CH]C1, 3.648
C-H: C=C[CH]C1CC1C=C + [H], 3.635

C=NC(=O)CCCO:

O-H: C=NC(=O)CCC[O] + [H], 4.586
C-H: C=NC(=O)C[CH]CO + [H], 4.329
C-H: [CH]=NC(=O)CCCO + [H], 4.292
C-O: [CH2]CCC(=O)N=C + [OH], 4.186
C-H: C=NC(=O)CC[CH]O + [H], 4.079
C-H: C=NC(=O)[CH]CCO + [H], 4.029
C-C: [CH2]CC(=O)N=C + [CH2]O, 3.835
C-C: [CH2]C(=O)N=C + [CH2]CO, 3.765
C-N: C=[N] + O=[C]CCCO, 3.265
C-C: C=N[C]=O + [CH2]CCO, 3.155